**Computed vibrations (gas phase, harmonic)**

O=C(O)N([SiH3])C1CCC1, C5H11NO2Si

Frequencies (harmonic, cm-1): 62, 89, 115, 116, 201, 234, 252, 372, 395, 495, 502, 511, 621, 706, 713, 730, 793, 798, 854, 921, 930, 962, 969, 975, 977, 1009, 1058, 1064, 1157, 1190, 1202, 1246, 1258, 1259, 1266, 1288, 1310, 1396, 1426, 1484, 1492, 1520, 1800, 2278, 2281, 2284, 3068, 3070, 3079, 3112, 3130, 3130, 3146, 3818
Zero-point energy: 419 kJ/mol
Entropy at 298.15 K (vibrations below 60 cm^-1 counted as 60): 409.0 J/(mol K)
Rotational constants (GHz): 2.164, 1.013, 0.780

c1cc(Cc2ncsn2)c2cnccc2c1, C12H9N3S

Frequencies (harmonic, cm-1): 23, 44, 58, 132, 170, 203, 237, 287, 349, 408, 433, 473, 494, 512, 526, 541, 596, 626, 666, 693, 740, 763, 784, 806, 822, 835, 849, 857, 877, 893, 924, 937, 956, 978, 989, 996, 1033, 1083, 1098, 1160, 1189, 1199, 1244, 1255, 1270, 1298, 1325, 1340, 1358, 1410, 1421, 1432, 1475, 1478, 1489, 1523, 1534, 1625, 1630, 1669, 3067, 3123, 3174, 3178, 3179, 3186, 3197, 3203, 3232
Zero-point energy: 494 kJ/mol
Entropy at 298.15 K (vibrations below 60 cm^-1 counted as 60): 459.8 J/(mol K)
Rotational constants (GHz): 0.859, 0.346, 0.277

CP(C)[C@H]1CC[C@@H](F)CC1, C8H16FP

Frequencies (harmonic, cm-1): 49, 77, 145, 162, 187, 206, 219, 253, 285, 305, 312, 385, 402, 438, 498, 670, 693, 726, 766, 782, 824, 838, 868, 881, 911, 930, 942, 964, 977, 1028, 1058, 1088, 1094, 1122, 1186, 1199, 1213, 1276, 1312, 1312, 1324, 1329, 1366, 1376, 1381, 1398, 1402, 1409, 1466, 1471, 1474, 1476, 1485, 1486, 1490, 1504, 2973, 3020, 3022, 3031, 3034, 3038, 3040, 3070, 3085, 3087, 3091, 3094, 3109, 3110, 3129, 3130
Zero-point energy: 601 kJ/mol
Entropy at 298.15 K (vibrations below 60 cm^-1 counted as 60): 436.9 J/(mol K)
Rotational constants (GHz): 2.238, 0.642, 0.567

CP(C)[C@H]1CC[C@H](F)CC1, C8H16FP

Frequencies (harmonic, cm-1): 53, 74, 136, 185, 196, 218, 226, 239, 284, 287, 312, 349, 426, 460, 474, 544, 690, 727, 761, 799, 825, 836, 871, 905, 916, 921, 964, 987, 992, 1042, 1072, 1081, 1121, 1122, 1173, 1218, 1238, 1281, 1296, 1312, 1320, 1329, 1346, 1351, 1374, 1383, 1412, 1416, 1466, 1472, 1476, 1486, 1488, 1494, 1500, 1512, 2986, 3020, 3022, 3024, 3024, 3032, 3038, 3044, 3085, 3087, 3095, 3099, 3111, 3111, 3130, 3132
Zero-point energy: 601 kJ/mol
Entropy at 298.15 K (vibrations below 60 cm^-1 counted as 60): 438.0 J/(mol K)
Rotational constants (GHz): 2.542, 0.572, 0.498